## Geometry of CS(=O)(=O)C=C=CCC1CCC1, C9H14O2S (calculated, isolated molecules, Å, at the energy minimum)

Rotational constants (GHz): 1.668, 0.391, 0.350

26
C9H14O2S
S -1.20 2.42 -1.38
C 0.68 0.55 -1.65
C 0.31 1.76 -1.99
C 1.34 -1.89 2.46
H 0.90 2.43 -2.60
C -0.11 -1.66 2.94
H -0.65 -2.61 3.01
C 1.73 -0.91 0.05
C -0.39 -0.95 1.60
H -1.36 -1.11 1.12
H 2.04 0.04 0.50
C -2.28 2.35 -2.78
O -1.72 1.53 -0.38
H -2.42 1.31 -3.06
H 0.54 -2.63 0.57
H -0.22 0.12 1.67
O -0.97 3.80 -1.08
H 1.99 -1.07 2.76
H 2.64 -1.48 -0.15
H -1.84 2.92 -3.59
H 1.83 -2.84 2.69
C 1.02 -0.64 -1.25
H -3.21 2.80 -2.46
H 0.74 -1.49 -1.86
H -0.25 -1.10 3.86
C 0.84 -1.67 1.01